**Bonds broken and formed (computed, isolated molecules, 298.15 K, bond dissociation enthalpies in kJ/mol, machine-learned potential, ±2 kJ/mol)**

NC(C(=O)NCBr)c1ccccc1 + Cl (hydrogen chloride) → NCl + O=C(Cc1ccccc1)NCBr; broken N-C in NC(C(=O)NCBr)c1ccccc1 315.1, Cl-H in Cl (hydrogen chloride) 431.1; formed N-Cl in NCl 256.4, C-H in O=C(Cc1ccccc1)NCBr 369.1; ΔH 746.2 - 625.5 = 120.7 kJ/mol

C[N+]([O-])=Cc1ccc(Cl)cc1 + O (water) → Oc1ccc(Cl)cc1 + C=[N+](C)[O-]; broken C-C in C[N+]([O-])=Cc1ccc(Cl)cc1 518.7, O-H in O (water) 496.4; formed C-O in Oc1ccc(Cl)cc1 466.6, C-H in C=[N+](C)[O-] 478.7; ΔH 1015.1 - 945.3 = 69.8 kJ/mol

CCc1cc(C(=O)O)on1 + [H][H] (hydrogen) → O=CO (formic acid) + CCc1ccon1; broken C-C in CCc1cc(C(=O)O)on1 453.5, H-H in [H][H] (hydrogen) 435.4; formed C-H in O=CO (formic acid) 411.6, C-H in CCc1ccon1 494.3; ΔH 888.9 - 905.9 = -17.0 kJ/mol